Computed electron affinities of radicals (isolated molecules, 298.15 K, ±0.6 kcal/mol):

| radical | anion | electron affinity (kcal/mol) |
| --- | --- | --- |
| C=CCC(=N[O])C1CO1 | C=CCC(=N[O-])C1CO1 | 43.2 |
| C=CCC(=N[O])c1ccc(C(F)(F)F)cc1 | C=CCC(=N[O-])c1ccc(C(F)(F)F)cc1 | 55.0 |